Proton affinities (calculated, gas phase, 298.15 K, ±1.9 kJ/mol)

CC(=O)C=COCN:

ion formed,atom,proton affinity (kJ/mol)
CC(=O)C=COC[NH3+],N,911
CC(=[OH+])C=COCN,O,906

CC(=O)CCOC=CS:

ion formed,atom,proton affinity (kJ/mol)
CC(=[OH+])CCOC=CS,O,869
CC(=O)CCOC=C[SH2+],S,811

CC=COCC#N:

ion formed,atom,proton affinity (kJ/mol)
CC=COCC#[NH+],N,775
CC=C[OH+]CC#N,O,728

CC=COCF:

ion formed,atom,proton affinity (kJ/mol)
CC=C[OH+]CF,O,747